Vibrations, computed (isolated molecules, harmonic)

C1CCCC(SC[C@H]2NCC[C@H]3CCNCC[C@@H]32)CCC1, C18H34N2S:

Vibrational wavenumbers, cm⁻¹: 13, 26, 38, 54, 70, 96, 112, 128, 156, 175, 204, 240, 260, 261, 282, 294, 298, 311, 322, 329, 367, 379, 384, 409, 411, 419, 429, 473, 484, 507, 529, 556, 593, 621, 680, 706, 724, 759, 774, 801, 824, 834, 839, 841, 846, 864, 877, 881, 899, 936, 943, 945, 982, 983, 997, 1004, 1005, 1016, 1032, 1049, 1053, 1066, 1104, 1110, 1116, 1124, 1129, 1134, 1136, 1148, 1161, 1162, 1168, 1196, 1204, 1218, 1224, 1238, 1240, 1250, 1252, 1267, 1272, 1287, 1291, 1298, 1305, 1310, 1314, 1326, 1332, 1335, 1353, 1360, 1364, 1371, 1373, 1377, 1380, 1381, 1388, 1392, 1396, 1396, 1398, 1399, 1413, 1418, 1424, 1456, 1480, 1483, 1483, 1487, 1488, 1490, 1491, 1494, 1496, 1505, 1508, 1510, 1514, 1518, 1521, 2873, 2934, 2958, 2993, 3010, 3012, 3014, 3016, 3018, 3020, 3023, 3027, 3029, 3036, 3037, 3041, 3052, 3053, 3058, 3060, 3065, 3066, 3067, 3069, 3072, 3074, 3075, 3078, 3085, 3087, 3098, 3127, 3502, 3533
Zero-point energy: 1339 kJ/mol
Entropy at 298.15 K (vibrations below 60 cm^-1 counted as 60): 613.1 J/(mol K)
Rotational constants (GHz): 0.429, 0.193, 0.186

C1CCCC(Sc2nnnn2CN[C@H]2NCC[C@@H]3CCC[C@H]32)CC1, C17H30N6S:

Vibrational wavenumbers, cm⁻¹: 12, 14, 21, 36, 49, 59, 73, 76, 114, 120, 147, 163, 174, 202, 223, 243, 250, 269, 286, 299, 320, 330, 353, 354, 391, 403, 428, 437, 474, 477, 521, 524, 544, 566, 621, 624, 695, 721, 723, 726, 763, 770, 777, 792, 807, 822, 845, 866, 887, 895, 911, 916, 927, 934, 958, 977, 980, 998, 1007, 1027, 1030, 1041, 1045, 1048, 1062, 1081, 1089, 1103, 1116, 1134, 1142, 1146, 1151, 1156, 1170, 1185, 1187, 1194, 1206, 1214, 1235, 1237, 1244, 1250, 1263, 1270, 1278, 1288, 1299, 1313, 1314, 1317, 1322, 1325, 1329, 1336, 1349, 1351, 1366, 1368, 1381, 1385, 1391, 1394, 1395, 1400, 1403, 1405, 1406, 1426, 1441, 1480, 1484, 1486, 1490, 1492, 1492, 1495, 1496, 1501, 1505, 1509, 1514, 1514, 1522, 1527, 2953, 2962, 3011, 3021, 3024, 3027, 3031, 3032, 3035, 3038, 3038, 3042, 3047, 3058, 3062, 3065, 3068, 3074, 3078, 3079, 3083, 3087, 3088, 3088, 3097, 3103, 3114, 3117, 3519, 3585
Zero-point energy: 1256 kJ/mol
Entropy at 298.15 K (vibrations below 60 cm^-1 counted as 60): 666.5 J/(mol K)
Rotational constants (GHz): 0.426, 0.101, 0.089

C1CCC[C@]23C[C@H](CCC[C@@H]4CCSC4)CC[C@@H]2CO[C@H]3CC1, C21H36OS:

Vibrational wavenumbers, cm⁻¹: 12, 23, 32, 70, 78, 106, 120, 124, 140, 150, 181, 198, 211, 224, 226, 259, 262, 280, 294, 319, 331, 347, 360, 389, 423, 429, 434, 445, 460, 495, 499, 505, 535, 546, 575, 621, 653, 697, 702, 741, 747, 774, 796, 810, 818, 840, 853, 860, 878, 892, 900, 904, 922, 932, 941, 962, 976, 978, 993, 1001, 1008, 1011, 1033, 1038, 1051, 1060, 1075, 1082, 1090, 1093, 1108, 1109, 1122, 1132, 1139, 1143, 1149, 1154, 1178, 1182, 1185, 1192, 1203, 1210, 1224, 1235, 1245, 1256, 1261, 1268, 1278, 1287, 1290, 1295, 1301, 1310, 1315, 1322, 1325, 1331, 1345, 1350, 1352, 1359, 1370, 1373, 1377, 1381, 1384, 1385, 1388, 1392, 1397, 1401, 1404, 1409, 1414, 1425, 1433, 1479, 1483, 1486, 1487, 1489, 1492, 1495, 1496, 1499, 1502, 1506, 1508, 1510, 1513, 1519, 1522, 2978, 3003, 3007, 3010, 3012, 3015, 3018, 3022, 3023, 3026, 3030, 3031, 3032, 3035, 3037, 3038, 3042, 3045, 3046, 3050, 3052, 3059, 3063, 3065, 3066, 3069, 3074, 3075, 3084, 3088, 3089, 3090, 3096, 3110, 3116, 3125
Zero-point energy: 1428 kJ/mol
Entropy at 298.15 K (vibrations below 60 cm^-1 counted as 60): 638.7 J/(mol K)
Rotational constants (GHz): 0.345, 0.129, 0.114

C1CCC[C@]23CCCC[C@H]2CCCSC[C@H]3CC1, C17H30S:

Vibrational wavenumbers, cm⁻¹: 3, 70, 96, 137, 142, 169, 194, 213, 222, 244, 261, 279, 292, 310, 320, 330, 360, 380, 416, 441, 456, 472, 484, 505, 530, 541, 575, 602, 684, 719, 727, 751, 756, 778, 813, 824, 838, 846, 874, 888, 898, 908, 918, 931, 948, 968, 980, 998, 1006, 1022, 1035, 1042, 1059, 1071, 1079, 1086, 1102, 1118, 1128, 1130, 1139, 1155, 1168, 1185, 1201, 1214, 1220, 1232, 1234, 1270, 1280, 1290, 1293, 1298, 1301, 1313, 1314, 1328, 1335, 1340, 1349, 1362, 1367, 1369, 1376, 1380, 1384, 1387, 1390, 1393, 1403, 1410, 1415, 1430, 1464, 1477, 1479, 1489, 1491, 1493, 1495, 1499, 1501, 1504, 1512, 1515, 1519, 1553, 3012, 3016, 3019, 3019, 3021, 3023, 3030, 3030, 3031, 3033, 3036, 3043, 3045, 3046, 3057, 3061, 3062, 3063, 3065, 3069, 3071, 3076, 3080, 3082, 3087, 3098, 3104, 3107, 3113, 3136
Zero-point energy: 1174 kJ/mol
Entropy at 298.15 K (vibrations below 60 cm^-1 counted as 60): 531.6 J/(mol K)
Rotational constants (GHz): 0.485, 0.338, 0.261

C1CCC[C@]23CCCCCC[C@@H]2CC[C@@H]3CC1, C17H30:

Vibrational wavenumbers, cm⁻¹: 64, 95, 122, 133, 174, 199, 214, 228, 247, 254, 290, 298, 308, 341, 368, 394, 416, 434, 442, 458, 476, 497, 506, 533, 559, 634, 692, 747, 755, 776, 794, 823, 833, 844, 852, 869, 896, 911, 915, 945, 959, 970, 980, 990, 995, 1025, 1032, 1036, 1044, 1056, 1084, 1088, 1115, 1122, 1136, 1140, 1146, 1155, 1160, 1171, 1191, 1200, 1212, 1227, 1241, 1261, 1270, 1279, 1287, 1291, 1302, 1314, 1320, 1326, 1332, 1346, 1355, 1360, 1364, 1372, 1378, 1381, 1388, 1390, 1394, 1396, 1402, 1404, 1409, 1413, 1416, 1474, 1483, 1487, 1488, 1489, 1494, 1497, 1501, 1502, 1507, 1510, 1513, 1520, 1528, 3007, 3008, 3008, 3014, 3018, 3018, 3021, 3027, 3029, 3030, 3031, 3034, 3035, 3040, 3046, 3052, 3054, 3055, 3063, 3063, 3066, 3069, 3072, 3074, 3078, 3081, 3086, 3090, 3094, 3127
Zero-point energy: 1169 kJ/mol
Entropy at 298.15 K (vibrations below 60 cm^-1 counted as 60): 502.5 J/(mol K)
Rotational constants (GHz): 0.759, 0.365, 0.308

C1CCC[C@]23CCCCO[C@H]2CCC[C@H]3CC1, C16H28O:

Vibrational wavenumbers, cm⁻¹: 72, 95, 152, 158, 174, 184, 220, 230, 261, 273, 294, 305, 324, 332, 355, 390, 409, 416, 436, 455, 488, 507, 524, 556, 568, 617, 706, 748, 789, 802, 809, 830, 844, 871, 887, 893, 908, 920, 935, 951, 970, 988, 991, 1005, 1037, 1038, 1051, 1065, 1076, 1107, 1110, 1114, 1134, 1137, 1149, 1152, 1173, 1182, 1186, 1203, 1218, 1239, 1247, 1258, 1276, 1282, 1298, 1300, 1311, 1324, 1329, 1335, 1356, 1366, 1371, 1372, 1379, 1382, 1387, 1388, 1390, 1394, 1397, 1402, 1407, 1409, 1419, 1420, 1484, 1489, 1490, 1491, 1495, 1496, 1498, 1499, 1504, 1507, 1514, 1520, 1528, 3008, 3009, 3010, 3012, 3014, 3016, 3019, 3021, 3027, 3032, 3032, 3036, 3038, 3043, 3051, 3056, 3057, 3063, 3064, 3066, 3068, 3070, 3076, 3084, 3088, 3091, 3096, 3110
Zero-point energy: 1107 kJ/mol
Entropy at 298.15 K (vibrations below 60 cm^-1 counted as 60): 495.4 J/(mol K)
Rotational constants (GHz): 0.734, 0.376, 0.334